**Isomers (calculated, isolated molecules, 298.15 K, machine-learned potential, ±0.3 kcal/mol)**

**C14H16O2**

isomer: ΔH relative to the lowest isomer listed (kcal/mol)
- O=C1O[C@H](C2CC2)C[C@@H]1Cc1ccccc1: 0.3
- O=C1O[C@H](C2CC2)C[C@H]1Cc1ccccc1: 0.0

**C9H15F3N2O**

- O[C@H](C[C@]12CCN[C@@H]1CNC2)C(F)(F)F: 14.0
- O[C@H](C[C@]12CCN[C@H]1CNC2)C(F)(F)F: 0.9
- O[C@H](C[C@@]12CCN[C@@H]1CNC2)C(F)(F)F: 0.0
- O[C@H](C[C@@]12CCN[C@H]1CNC2)C(F)(F)F: 16.9